Enthalpies of homolysis (calculated, gas phase, 298.15 K, ±0.5 kcal/mol):

COCNCOC(C)=O

bond	radicals formed	enthalpy of homolysis (kcal/mol)
N-H	COC[N]COC(C)=O + [H] (hydrogen atom)	100.8
C-O	COCNC[O] + C[C]=O (acetyl radical)	100.5
C-H	[CH2]C(=O)OCNCOC + [H] (hydrogen atom)	98.8
C-H	COCN[CH]OC(C)=O + [H] (hydrogen atom)	98.1
C-H	[CH2]OCNCOC(C)=O + [H] (hydrogen atom)	96.1
C-H	CO[CH]NCOC(C)=O + [H] (hydrogen atom)	94.3
C-C	COCNCO[C]=O + [CH3] (methyl radical)	94.1
C-N	COC[NH] + [CH2]OC(C)=O	89.2
C-O	[CH2]NCOC + CC([O])=O	88.0
C-N	[CH2]OC + CC(=O)OC[NH]	87.8
C-O	[CH3] (methyl radical) + CC(=O)OCNC[O]	82.9
C-O	C[O] (methoxy radical) + [CH2]NCOC(C)=O	82.8

COCc1nnco1

bond	radicals formed	enthalpy of homolysis (kcal/mol)
C-H	COCc1nn[c]o1 + [H] (hydrogen atom)	120.8
C-C	[CH2]OC + [c]1nnco1	109.5
C-H	[CH2]OCc1nnco1 + [H] (hydrogen atom)	97.1
C-H	CO[CH]c1nnco1 + [H] (hydrogen atom)	85.7
C-O	[CH3] (methyl radical) + [O]Cc1nnco1	85.4
C-O	C[O] (methoxy radical) + [CH2]c1nnco1	73.2

N#Cc1nc(CN)co1

bond	radicals formed	enthalpy of homolysis (kcal/mol)
C-C	[C]#N + NCc1co[c]n1	133.1
C-H	N#Cc1nc(CN)[c]o1 + [H] (hydrogen atom)	122.0
C-C	N#Cc1n[c]co1 + [CH2]N	104.7
N-H	N#Cc1nc(C[NH])co1 + [H] (hydrogen atom)	99.8
C-H	N#Cc1nc([CH]N)co1 + [H] (hydrogen atom)	81.0
C-N	[CH2]c1coc(C#N)n1 + [NH2] (amino radical)	75.5

COCC(C)CCN

bond	radicals formed	enthalpy of homolysis (kcal/mol)
C-H	[CH2]C(CCN)COC + [H] (hydrogen atom)	102.2
N-H	COCC(C)CC[NH] + [H] (hydrogen atom)	100.4
C-H	COCC(C)[CH]CN + [H] (hydrogen atom)	99.9
C-H	[CH2]OCC(C)CCN + [H] (hydrogen atom)	96.4
C-H	COC[C](C)CCN + [H] (hydrogen atom)	96.0
C-H	CO[CH]C(C)CCN + [H] (hydrogen atom)	95.6
C-H	COCC(C)C[CH]N + [H] (hydrogen atom)	92.2
C-C	C[CH]COC + [CH2]CN	89.0
C-C	COC[CH]CCN + [CH3] (methyl radical)	88.8
C-O	C[O] (methoxy radical) + [CH2]C(C)CCN	86.7
C-N	[CH2]CC(C)COC + [NH2] (amino radical)	85.3
C-C	[CH2]OC + C[CH]CCN	85.1
C-O	[CH3] (methyl radical) + CC(C[O])CCN	83.2
C-C	[CH2]C(C)COC + [CH2]N	82.0

CC(N)(C#N)CCN

bond	radicals formed	enthalpy of homolysis (kcal/mol)
C-C	C[C](N)CCN + [C]#N	112.2
C-H	[CH2]C(N)(C#N)CCN + [H] (hydrogen atom)	103.6
N-H	CC([NH])(C#N)CCN + [H] (hydrogen atom)	103.2
C-H	CC(N)(C#N)[CH]CN + [H] (hydrogen atom)	101.2
N-H	CC(N)(C#N)CC[NH] + [H] (hydrogen atom)	100.1
C-H	CC(N)(C#N)C[CH]N + [H] (hydrogen atom)	92.1
C-N	[CH2]CC(C)(N)C#N + [NH2] (amino radical)	86.6
C-C	[CH2]C(C)(N)C#N + [CH2]N	85.8
C-N	C[C](C#N)CCN + [NH2] (amino radical)	78.3
C-C	C[C](N)C#N + [CH2]CN	76.0
C-C	[CH3] (methyl radical) + N#C[C](N)CCN	73.3

COC(=O)CS(N)(=O)=O

bond	radicals formed	enthalpy of homolysis (kcal/mol)
N-H	COC(=O)CS([NH])(=O)=O + [H] (hydrogen atom)	108.5
C-O	C[O] (methoxy radical) + NS(=O)(=O)C[C]=O	101.8
C-H	[CH2]OC(=O)CS(N)(=O)=O + [H] (hydrogen atom)	100.4
C-H	COC(=O)[CH]S(N)(=O)=O + [H] (hydrogen atom)	98.7
C-C	CO[C]=O + [CH2]S(N)(=O)=O	93.8
C-O	[CH3] (methyl radical) + NS(=O)(=O)CC([O])=O	91.3
N-S	COC(=O)C[S](=O)=O + [NH2] (amino radical)	80.1
C-S	[CH2]C(=O)OC + N[S](=O)=O	68.8